Calculated geometry (isolated molecules, Å, at the energy minimum)

23
C12H8FNO
C -1.481 0.582 0.722
H 3.623 -1.957 -0.379
N -1.263 -1.518 -0.423
H 0.210 1.725 1.554
F 4.689 0.240 -1.201
H 1.195 -2.225 0.154
H 2.947 2.130 -1.408
H -4.468 -0.994 0.464
C -0.723 -0.374 0.026
C -2.852 0.370 0.870
C 0.712 -0.187 -0.283
H -3.436 1.110 1.398
C -3.413 -0.789 0.369
O -1.535 2.693 1.799
C 3.389 0.101 -0.904
H 0.534 1.873 -0.875
C 1.206 1.038 -0.734
C -0.878 1.758 1.397
C 2.552 1.191 -1.049
C 2.932 -1.132 -0.471
C -2.567 -1.712 -0.243
C 1.585 -1.272 -0.170
H -2.958 -2.651 -0.612

Structure: O=Cc1cccnc1-c1ccc(F)cc1